Deprotonation enthalpies, calculated (gas phase, 298.15 K, from a machine-learned potential, ±0.5 kcal/mol)

NCC(N)CC(=O)O:

ion formed: atom, deprotonation enthalpy (kcal/mol)
- NCC(N)CC(=O)[O-]: O, 342.6
- NCC(N)[CH-]C(=O)O: C, 363.8

CCC(=O)SCC1CC1:

- C[CH-]C(=O)SCC1CC1: C, 360.4

N#CCSC[N+](=O)[O-]:

- N#CCS[CH-][N+](=O)[O-]: C, 335.0
- N#C[CH-]SC[N+](=O)[O-]: C, 342.6

O=CC(O)(O)C[SiH3]:

- O=CC([O-])(O)C[SiH3]: O, 349.4

CC=CP(=O)(O)O:

- CC=CP(=O)([O-])O: O, 332.2

CSCCC(C)[N+](=O)[O-]:

- CSCC[C-](C)[N+](=O)[O-]: C, 350.3

acetamidocyclopropane (CC(=O)NC1CC1):

- CC(=O)[N-]C1CC1: N, 358.2
- [CH2-]C(=O)NC1CC1: C, 375.0

N#CCBCCl:

- N#C[CH-]BCCl: C, 328.1

OB(O)C1CCSCO1:

- [O-]B(O)C1CCSCO1: O, 352.2

C=CCC(O)CC(N)=O:

- C=CCC(O)CC([NH-])=O: N, 349.4
- C=CCC([O-])CC(N)=O: O, 353.5
- C=CCC(O)[CH-]C(N)=O: C, 366.1